A distorted molecule: computed forces (eV/Å, ±0.009) and positions (Å); atoms in the order of the SMILES, hydrogens last

C#C/N=C/C=C\Cl:

Energy above the relaxed shape: 8.496 eV

atom  Fx (eV/Å)  Fy (eV/Å)  Fz (eV/Å)  x (Å)   y (Å)   z (Å)
C1    -5.424     -16.898    -39.161    -0.630  -0.051  -3.148
C2    4.620      16.477     40.290     -0.465  0.373   -2.262
N3    -4.246     6.934      -12.639    -0.602  0.793   -0.816
C4    6.724      -10.815    1.991      -0.163  0.160   0.049
C5    3.845      -3.063     9.080      -0.032  0.626   1.285
C6    -0.817     -0.070     -16.298    0.774   -0.123  2.545
Cl7   0.825      -1.394     0.444      1.385   -1.603  2.207
H8    -0.207     0.703      3.091      -0.648  -0.393  -4.261
H9    -1.090     1.892      1.354      0.390   -0.880  -0.275
H10   -0.888     2.175      0.902      -0.436  1.548   1.465
H11   -3.342     4.058      10.946     0.448   0.215   3.300